# Bond dissociation enthalpy by substituent (computed, gas phase, 298.15 K, machine-learned potential, ±1.8 kJ/mol)

substituent: molecule | product | bond dissociation enthalpy (kJ/mol)
2-thienyl: COC(=O)OCc1cccs1 | COC(=O)O[CH]c1cccs1 + [H] | 356.2
isopropenyl: C=C(C)COC(=O)OC | C=C(C)[CH]OC(=O)OC + [H] | 356.5
4-cyanophenyl: COC(=O)OCc1ccc(C#N)cc1 | COC(=O)O[CH]c1ccc(C#N)cc1 + [H] | 356.7
2-furyl: COC(=O)OCc1ccco1 | COC(=O)O[CH]c1ccco1 + [H] | 361.4
phenyl: COC(=O)OCc1ccccc1 | COC(=O)O[CH]c1ccccc1 + [H] | 362.4
4-aminophenyl: COC(=O)OCc1ccc(N)cc1 | COC(=O)O[CH]c1ccc(N)cc1 + [H] | 362.8
propynyl: CC#CCOC(=O)OC | CC#C[CH]OC(=O)OC + [H] | 366.1
formyl: COC(=O)OCC=O | COC(=O)O[CH]C=O + [H] | 369.7
acetyl: COC(=O)OCC(C)=O | COC(=O)O[CH]C(C)=O + [H] | 375.0
methylthio: COC(=O)OCSC | COC(=O)O[CH]SC + [H] | 394.1
amino: COC(=O)OCN | COC(=O)O[CH]N + [H] | 408.4
allyl: C=CCCOC(=O)OC | C=CC[CH]OC(=O)OC + [H] | 413.0
aminomethyl: COC(=O)OCCN | COC(=O)O[CH]CN + [H] | 413.2
methylsulfinyl: COC(=O)OCS(C)=O | COC(=O)O[CH]S(C)=O + [H] | 413.5
tert-butyl: COC(=O)OCC(C)(C)C | COC(=O)O[CH]C(C)(C)C + [H] | 414.9
hydroxymethyl: COC(=O)OCCO | COC(=O)O[CH]CO + [H] | 415.9
methylsulfonyl: COC(=O)OCS(C)(=O)=O | COC(=O)O[CH]S(C)(=O)=O + [H] | 416.4
H: dimethyl carbonate (COC(=O)OC) | [CH2]OC(=O)OC + [H] | 417.6
2-hydroxyethyl: COC(=O)OCCCO | COC(=O)O[CH]CCO + [H] | 422.7
fluoro: COC(=O)OCF | COC(=O)O[CH]F + [H] | 427.8